**Conformers of C1C[C@H]2CSCN[C@]23CCCN[C@@H]3C1, computed (gas phase, atoms numbered as in the SMILES, hydrogens last, machine-learned potential, ±0.004 eV)**

conformer: shape; relative energy (eV)
1: differs in other angles; 0.000
2: differs in other angles; 0.055
3: hydrogen bond N7-H···N12 2.30 Å; 0.087
4: differs in other angles; 0.185